Conformers, calculated (isolated molecules, atoms numbered as in the SMILES, hydrogens last, from a machine-learned potential, ±0.4 kJ/mol)

C[C@@H]1CNC[C@H](/C=N/Cc2c(Br)cc(Br)cc2C(C)(C)C)C1:

| conformer | shape | relative energy (kJ/mol) |
| --- | --- | --- |
| 1 | C5-C6-C7-N8 -3°; C7-N8-C9-C10 0°; N8-C9-C10-C11 80°; C16-C17-C18-C19 111°; C1 on C2 equatorial; C7 on C6 equatorial | 0.0 |
| 2 | C5-C6-C7-N8 -9°; C7-N8-C9-C10 141°; N8-C9-C10-C11 72°; C16-C17-C18-C19 114°; C1 on C2 equatorial; C7 on C6 equatorial | 8.4 |
| 3 | C5-C6-C7-N8 108°; C7-N8-C9-C10 141°; N8-C9-C10-C11 72°; C16-C17-C18-C19 -122°; C1 on C2 equatorial; C7 on C6 equatorial | 8.5 |
| 4 | C5-C6-C7-N8 -121°; C7-N8-C9-C10 -120°; N8-C9-C10-C11 104°; C16-C17-C18-C19 30°; C1 on C2 equatorial; C7 on C6 equatorial | 9.2 |
| 5 | C5-C6-C7-N8 -6°; C7-N8-C9-C10 -121°; N8-C9-C10-C11 104°; C16-C17-C18-C19 156°; C1 on C2 equatorial; C7 on C6 equatorial | 10.2 |

C[C@@H]1CNC[C@H](/C=N\Cc2c(Br)cc(Br)cc2C(C)(C)C)C1:

| conformer | shape | relative energy (kJ/mol) |
| --- | --- | --- |
| 1 | C5-C6-C7-N8 137°; C7-N8-C9-C10 68°; N8-C9-C10-C11 -123°; C16-C17-C18-C19 -158°; C1 on C2 equatorial; C7 on C6 equatorial | 0.0 |
| 2 | C5-C6-C7-N8 93°; C7-N8-C9-C10 178°; N8-C9-C10-C11 -77°; C16-C17-C18-C19 -112°; C1 on C2 equatorial; C7 on C6 equatorial | 2.5 |
| 3 | C5-C6-C7-N8 120°; C7-N8-C9-C10 -172°; N8-C9-C10-C11 76°; C16-C17-C18-C19 113°; C1 on C2 equatorial; C7 on C6 equatorial | 2.8 |
| 4 | C5-C6-C7-N8 140°; C7-N8-C9-C10 -170°; N8-C9-C10-C11 95°; C16-C17-C18-C19 174°; C1 on C2 equatorial; C7 on C6 equatorial | 13.8 |